Conformers (calculated, isolated molecules, atoms numbered as in the SMILES, hydrogens last, machine-learned potential, ±0.1 kcal/mol):

CS[C@@H]1O[C@@H]1Br:

conformer  shape             energy above the lowest (kcal/mol)
1          C1-S2-C3-O4 -91°  0.00
2          C1-S2-C3-O4 157°  1.69

CS[C@@H]1O[C@H]1Br:

conformer  shape             energy above the lowest (kcal/mol)
1          C1-S2-C3-O4 -81°  0.00
2          C1-S2-C3-O4 175°  1.61

C[Si](C)(C)n1cc(C(=O)O[C@@H]2NC[C@@H](C#N)O2)cn1:

conformer  shape                                                                           energy above the lowest (kcal/mol)
1          C1-Si2-N5-C6 3°; C6-C7-C8-O9 -1°; C7-C8-O10-C11 -178°; C8-O10-C11-N12 -161°     0.00
2          C1-Si2-N5-C6 121°; C6-C7-C8-O9 1°; C7-C8-O10-C11 177°; C8-O10-C11-N12 -88°      0.05
3          C1-Si2-N5-C6 -2°; C6-C7-C8-O9 179°; C7-C8-O10-C11 -177°; C8-O10-C11-N12 -163°   0.28
4          C1-Si2-N5-C6 -3°; C6-C7-C8-O9 -180°; C7-C8-O10-C11 179°; C8-O10-C11-N12 -89°    0.29
5          C1-Si2-N5-C6 115°; C6-C7-C8-O9 -179°; C7-C8-O10-C11 -179°; C8-O10-C11-N12 -72°  1.02

C[Si](C)(C)n1cc(C(=O)O[C@@H]2NC[C@H](C#N)O2)cn1:

conformer  shape                                                                             energy above the lowest (kcal/mol)
1          C1-Si2-N5-C6 -123°; C6-C7-C8-O9 -167°; C7-C8-O10-C11 -164°; C8-O10-C11-N12 -155°  0.00
2          C1-Si2-N5-C6 127°; C6-C7-C8-O9 -179°; C7-C8-O10-C11 175°; C8-O10-C11-N12 -86°     0.25
3          C1-Si2-N5-C6 117°; C6-C7-C8-O9 -1°; C7-C8-O10-C11 -177°; C8-O10-C11-N12 -72°      0.45
4          C1-Si2-N5-C6 119°; C6-C7-C8-O9 4°; C7-C8-O10-C11 -176°; C8-O10-C11-N12 -157°      1.23
5          C1-Si2-N5-C6 -121°; C6-C7-C8-O9 0°; C7-C8-O10-C11 177°; C8-O10-C11-N12 -90°       1.44

CC(=O)[C@@H](C[C@@H]1CCCO1)n1cccc1:

conformer  shape                                                                       energy above the lowest (kcal/mol)
1          C1-C2-C4-C5 -173°; C2-C4-C5-C6 -174°; C4-C5-C6-C7 176°; C2-C4-N11-C12 118°  0.00
2          C1-C2-C4-C5 150°; C2-C4-C5-C6 -76°; C4-C5-C6-C7 154°; C2-C4-N11-C12 126°    0.63
3          C1-C2-C4-C5 148°; C2-C4-C5-C6 -79°; C4-C5-C6-C7 163°; C2-C4-N11-C12 122°    1.31
4          C1-C2-C4-C5 -172°; C2-C4-C5-C6 -174°; C4-C5-C6-C7 -78°; C2-C4-N11-C12 113°  1.66

CC(=O)[C@@H](C[C@H]1CCCO1)n1cccc1:

conformer  shape                                                                       energy above the lowest (kcal/mol)
1          C1-C2-C4-C5 175°; C2-C4-C5-C6 -173°; C4-C5-C6-C7 -76°; C2-C4-N11-C12 124°   0.00
2          C1-C2-C4-C5 174°; C2-C4-C5-C6 -70°; C4-C5-C6-C7 -172°; C2-C4-N11-C12 117°   0.06
3          C1-C2-C4-C5 -179°; C2-C4-C5-C6 -174°; C4-C5-C6-C7 -78°; C2-C4-N11-C12 -61°  0.09
4          C1-C2-C4-C5 172°; C2-C4-C5-C6 -72°; C4-C5-C6-C7 -170°; C2-C4-N11-C12 118°   0.10
5          C1-C2-C4-C5 -74°; C2-C4-C5-C6 -52°; C4-C5-C6-C7 -51°; C2-C4-N11-C12 71°     0.65